**Bond strengths, calculated (isolated molecules, 298.15 K, from a machine-learned potential, ±0.6 kcal/mol)**

CC(C)c1ccc2cc(C(C)(C)C)oc2c1:

bond: radicals formed | bond dissociation enthalpy (kcal/mol)
C-C: methyl radical, [CH3] + C[CH]c1ccc2cc(C(C)(C)C)oc2c1 | 75.5
C-C: isopropyl radical, C[CH]C + CC(C)(C)c1cc2cc[c]cc2o1 | 100.8
C-C: CC(C)c1ccc2c[c]oc2c1 + tert-butyl radical, C[C](C)C | 110.1
C-C: C[C](C)c1cc2ccc(C(C)C)cc2o1 + methyl radical, [CH3] | 72.6
C-H: [CH2]C(C)c1ccc2cc(C(C)(C)C)oc2c1 + hydrogen atom, [H] | 101.5
C-H: C[C](C)c1ccc2cc(C(C)(C)C)oc2c1 + hydrogen atom, [H] | 86.3
C-H: CC(C)c1[c]cc2cc(C(C)(C)C)oc2c1 + hydrogen atom, [H] | 112.4
C-H: CC(C)c1c[c]c2cc(C(C)(C)C)oc2c1 + hydrogen atom, [H] | 113.0
C-H: CC(C)c1ccc2[c]c(C(C)(C)C)oc2c1 + hydrogen atom, [H] | 119.7
C-H: [CH2]C(C)(C)c1cc2ccc(C(C)C)cc2o1 + hydrogen atom, [H] | 102.8
C-H: CC(C)c1[c]c2oc(C(C)(C)C)cc2cc1 + hydrogen atom, [H] | 114.2

CC(C)c1ccc2cc(C(F)(F)F)oc2c1:

C-C: methyl radical, [CH3] + C[CH]c1ccc2cc(C(F)(F)F)oc2c1 | 75.7
C-C: isopropyl radical, C[CH]C + FC(F)(F)c1cc2cc[c]cc2o1 | 101.4
C-C: CC(C)c1ccc2c[c]oc2c1 + F[C](F)F | 115.0
C-F: CC(C)c1ccc2cc([C](F)F)oc2c1 + fluorine atom, [F] | 117.1
C-H: [CH2]C(C)c1ccc2cc(C(F)(F)F)oc2c1 + hydrogen atom, [H] | 101.6
C-H: C[C](C)c1ccc2cc(C(F)(F)F)oc2c1 + hydrogen atom, [H] | 86.2
C-H: CC(C)c1[c]cc2cc(C(F)(F)F)oc2c1 + hydrogen atom, [H] | 112.7
C-H: CC(C)c1c[c]c2cc(C(F)(F)F)oc2c1 + hydrogen atom, [H] | 113.6
C-H: CC(C)c1ccc2[c]c(C(F)(F)F)oc2c1 + hydrogen atom, [H] | 121.1
C-H: CC(C)c1[c]c2oc(C(F)(F)F)cc2cc1 + hydrogen atom, [H] | 115.0

CC(C)c1ccc2cc(C=O)oc2c1:

C-C: methyl radical, [CH3] + C[CH]c1ccc2cc(C=O)oc2c1 | 75.5
C-C: isopropyl radical, C[CH]C + O=Cc1cc2cc[c]cc2o1 | 101.4
C-C: CC(C)c1ccc2c[c]oc2c1 + formyl radical, [CH]=O | 105.6
C-H: [CH2]C(C)c1ccc2cc(C=O)oc2c1 + hydrogen atom, [H] | 101.6
C-H: C[C](C)c1ccc2cc(C=O)oc2c1 + hydrogen atom, [H] | 85.5
C-H: CC(C)c1[c]cc2cc(C=O)oc2c1 + hydrogen atom, [H] | 112.7
C-H: CC(C)c1c[c]c2cc(C=O)oc2c1 + hydrogen atom, [H] | 113.6
C-H: CC(C)c1ccc2[c]c(C=O)oc2c1 + hydrogen atom, [H] | 120.7
C-H: CC(C)c1ccc2cc([C]=O)oc2c1 + hydrogen atom, [H] | 91.3
C-H: CC(C)c1[c]c2oc(C=O)cc2cc1 + hydrogen atom, [H] | 114.8

CC(C)c1ccc2cc(CN)oc2c1:

C-C: methyl radical, [CH3] + C[CH]c1ccc2cc(CN)oc2c1 | 76.0
C-C: isopropyl radical, C[CH]C + NCc1cc2cc[c]cc2o1 | 100.9
C-C: CC(C)c1ccc2c[c]oc2c1 + [CH2]N | 105.0
C-N: [CH2]c1cc2ccc(C(C)C)cc2o1 + amino radical, [NH2] | 69.7
C-H: [CH2]C(C)c1ccc2cc(CN)oc2c1 + hydrogen atom, [H] | 101.5
C-H: C[C](C)c1ccc2cc(CN)oc2c1 + hydrogen atom, [H] | 86.3
C-H: CC(C)c1[c]cc2cc(CN)oc2c1 + hydrogen atom, [H] | 112.5
C-H: CC(C)c1c[c]c2cc(CN)oc2c1 + hydrogen atom, [H] | 113.1
C-H: CC(C)c1ccc2[c]c(CN)oc2c1 + hydrogen atom, [H] | 119.9
C-H: CC(C)c1ccc2cc([CH]N)oc2c1 + hydrogen atom, [H] | 79.8
N-H: CC(C)c1ccc2cc(C[NH])oc2c1 + hydrogen atom, [H] | 101.0
C-H: CC(C)c1[c]c2oc(CN)cc2cc1 + hydrogen atom, [H] | 114.3

CC(C)c1ccc2cc(CO)oc2c1:

C-C: methyl radical, [CH3] + C[CH]c1ccc2cc(CO)oc2c1 | 75.6
C-C: isopropyl radical, C[CH]C + OCc1cc2cc[c]cc2o1 | 101.0
C-C: CC(C)c1ccc2c[c]oc2c1 + [CH2]O | 107.9
C-O: [CH2]c1cc2ccc(C(C)C)cc2o1 + hydroxyl radical, [OH] | 76.9
C-H: [CH2]C(C)c1ccc2cc(CO)oc2c1 + hydrogen atom, [H] | 101.6
C-H: C[C](C)c1ccc2cc(CO)oc2c1 + hydrogen atom, [H] | 86.3
C-H: CC(C)c1[c]cc2cc(CO)oc2c1 + hydrogen atom, [H] | 112.5
C-H: CC(C)c1c[c]c2cc(CO)oc2c1 + hydrogen atom, [H] | 113.2
C-H: CC(C)c1ccc2[c]c(CO)oc2c1 + hydrogen atom, [H] | 120.1
C-H: CC(C)c1ccc2cc([CH]O)oc2c1 + hydrogen atom, [H] | 79.8
O-H: CC(C)c1ccc2cc(C[O])oc2c1 + hydrogen atom, [H] | 106.1
C-H: CC(C)c1[c]c2oc(CO)cc2cc1 + hydrogen atom, [H] | 114.4

CC(C)c1ccc2cc(N(C)C)oc2c1:

C-C: methyl radical, [CH3] + C[CH]c1ccc2cc(N(C)C)oc2c1 | 75.2
C-C: isopropyl radical, C[CH]C + CN(C)c1cc2cc[c]cc2o1 | 100.8
C-N: CC(C)c1ccc2c[c]oc2c1 + C[N]C | 106.0
C-N: C[N]c1cc2ccc(C(C)C)cc2o1 + methyl radical, [CH3] | 61.7
C-H: [CH2]C(C)c1ccc2cc(N(C)C)oc2c1 + hydrogen atom, [H] | 101.4
C-H: C[C](C)c1ccc2cc(N(C)C)oc2c1 + hydrogen atom, [H] | 85.9
C-H: CC(C)c1[c]cc2cc(N(C)C)oc2c1 + hydrogen atom, [H] | 112.3
C-H: CC(C)c1c[c]c2cc(N(C)C)oc2c1 + hydrogen atom, [H] | 113.1
C-H: CC(C)c1ccc2[c]c(N(C)C)oc2c1 + hydrogen atom, [H] | 120.4
C-H: [CH2]N(C)c1cc2ccc(C(C)C)cc2o1 + hydrogen atom, [H] | 92.0
C-H: CC(C)c1[c]c2oc(N(C)C)cc2cc1 + hydrogen atom, [H] | 114.2